Calculated reaction enthalpies from bond strengths (gas phase, 298.15 K, bond dissociation enthalpies in kcal/mol, ±0.6 kcal/mol):

C=CN1CC(C(=O)OC)CC1=O + C → C=CN1CC(C)CC1=O + COC=O; broken C-C in C=CN1CC(C(=O)OC)CC1=O 90.3, C-H in C 104.7; formed C-C in C=CN1CC(C)CC1=O 88.0, C-H in COC=O 99.4; ΔH 195.0 - 187.4 = 7.6 kcal/mol